Enthalpies of isomers (calculated, gas phase, 298.15 K)

**C11H19N3Si (±0.2 kcal/mol)**

isomer	enthalpy above the lowest of these (kcal/mol)
C[C@@H]1[C@H](C)c2cnnnc2[C@@H]1[Si](C)(C)C	2.8
C[C@@H]1[C@@H](C)c2cnnnc2[C@@H]1[Si](C)(C)C	1.5
C[C@@H]1[C@H](C)c2cnnnc2[C@H]1[Si](C)(C)C	0.8
C[C@H]1[C@H](C)c2cnnnc2[C@@H]1[Si](C)(C)C	0.0

**C6H8F2S (±0.4 kcal/mol)**

isomer	enthalpy above the lowest of these (kcal/mol)
FC(F)/C=C(\S)C1CC1	2.5
C=CS[C@@H](C=C)C(F)F	2.2
C=CCS/C=C/C(F)F	0.0

**C9H9N5OS (±0.7 kcal/mol)**

isomer	enthalpy above the lowest of these (kcal/mol)
c1nnc2c(n1)[C@@H](SCc1conn1)CC2	72.8
C(=N\[C@@H]1CCc2nscc2C1)/c1nnno1	63.4
O=C(N[C@@H]1CCc2[nH]nnc21)c1nccs1	24.5
NN(C(=O)Nc1ccccc1)c1cnsn1	10.7
O=C(N[C@@H]1Cc2scnc2N1)c1c[nH]cn1	0.0

**C6H10N2 (±0.18 kcal/mol)**

isomer	enthalpy above the lowest of these (kcal/mol)
C/C(=C/CC#N)CN	0.6
C/C(=C\CC#N)CN	0.0